Enthalpies of homolysis of COC(=O)COC(=O)c1cccc(C(=O)OC)c1 (calculated, isolated molecules, 298.15 K, some bonds left out, ±3 kJ/mol)

bond: radicals formed | enthalpy of homolysis (kJ/mol)
C-H: COC(=O)COC(=O)c1[c]c(C(=O)OC)ccc1 + hydrogen atom ([H]) | 480.4
C-H: COC(=O)COC(=O)c1[c]ccc(C(=O)OC)c1 + hydrogen atom ([H]) | 478.9
C-H: COC(=O)COC(=O)c1cc[c]c(C(=O)OC)c1 + hydrogen atom ([H]) | 476.8
C-H: COC(=O)COC(=O)c1c[c]cc(C(=O)OC)c1 + hydrogen atom ([H]) | 474.4
C-C: COC(=O)CO[C]=O + COC(=O)c1c[c]ccc1 | 456.3
C-C: COC(=O)COC(=O)c1c[c]ccc1 + CO[C]=O | 451.1
C-O: COC(=O)C[O] + COC(=O)c1cccc([C]=O)c1 | 427.8
C-O: COC(=O)COC(=O)c1cccc([C]=O)c1 + methoxy radical (C[O]) | 422.3
C-O: methoxy radical (C[O]) + COC(=O)c1cccc(C(=O)OC[C]=O)c1 | 420.5
C-H: [CH2]OC(=O)COC(=O)c1cccc(C(=O)OC)c1 + hydrogen atom ([H]) | 418.2
C-H: COC(=O)[CH]OC(=O)c1cccc(C(=O)OC)c1 + hydrogen atom ([H]) | 387.3
C-C: CO[C]=O + [CH2]OC(=O)c1cccc(C(=O)OC)c1 | 379.1
C-O: methyl radical ([CH3]) + COC(=O)c1cccc(C(=O)OCC([O])=O)c1 | 375.7
C-O: COC(=O)COC(=O)c1cccc(C([O])=O)c1 + methyl radical ([CH3]) | 368.3
C-O: [CH2]C(=O)OC + COC(=O)c1cccc(C([O])=O)c1 | 348.7